## Computed proton affinities (isolated molecules, 298.15 K, from a machine-learned potential, ±2 kJ/mol)

### BrC=COc1ccccc1

ion formed: atom, proton affinity (kJ/mol)
BrC=C[OH+]c1ccccc1: O, 771.3

### c1nnc2c(n1)CNC1CCCCC21

c1nc2c(n[nH+]1)C1CCCCC1NC2: N, 923.1
c1n[nH+]c2c(n1)CNC1CCCCC21: N, 920.0
c1nnc2c(n1)C[NH2+]C1CCCCC21: N, 915.4
c1nnc2c([nH+]1)CNC1CCCCC21: N, 877.1

### CSc1cscc1SC

CSc1cscc1[SH+]C: S, 855.4

### O=C(O)CN(O)C(=O)O

O=C(O)CN(O)C(O)=[OH+]: O, 853.1

### CCNC(=O)C(C#N)CO

CCNC(=[OH+])C(C#N)CO: O, 879.8
CCNC(=O)C(C#[NH+])CO: N, 793.1

### CN(C)C1CCN([N+](=O)[O-])C1

C[NH+](C)C1CCN([N+](=O)[O-])C1: N, 919.0
CN(C)C1CC[NH+]([N+](=O)[O-])C1: N, 846.7

### N=C(CCC(=O)O)OCC1CC1

[NH2+]=C(CCC(=O)O)OCC1CC1: N, 977.1
N=C(CCC(=O)O)[OH+]CC1CC1: O, 871.5